# Bond strengths of COCCC(N)(O)C1CO1, computed (isolated molecules, 298.15 K, machine-learned potential, ±2 kJ/mol)

bond: radicals formed, bond dissociation enthalpy (kJ/mol)
C-O: [CH3] + NC(O)(CC[O])C1CO1, 349
C-N: COCC[C](O)C1CO1 + [NH2], 357
C-O: C[O] + [CH2]CC(N)(O)C1CO1, 358
C-C: [CH2]COC + N[C](O)C1CO1, 361
C-C: [CH2]OC + [CH2]C(N)(O)C1CO1, 368
C-C: COCC[C](N)O + [CH]1CO1, 384
C-O: COCC[C](N)C1CO1 + [OH], 384
C-H: CO[CH]CC(N)(O)C1CO1 + [H], 392
C-H: [CH2]OCCC(N)(O)C1CO1 + [H], 405
C-H: COC[CH]C(N)(O)C1CO1 + [H], 423
N-H: COCCC([NH])(O)C1CO1 + [H], 423
C-H: COCCC(N)(O)[C]1CO1 + [H], 433
C-H: COCCC(N)(O)C1[CH]O1 + [H], 434
O-H: COCCC(N)([O])C1CO1 + [H], 449